**Conformers, calculated (isolated molecules, atoms numbered as in the SMILES, hydrogens last, machine-learned potential, ±0.4 kJ/mol)**

C=CC/C(C)=C\COC:

conformer	shape	energy above the lowest (kJ/mol)
1	C1-C2-C3-C4 -12°; C2-C3-C4-C5 -87°; C4-C6-C7-O8 119°; C6-C7-O8-C9 -72°	0.0
2	C1-C2-C3-C4 -114°; C2-C3-C4-C5 78°; C4-C6-C7-O8 72°; C6-C7-O8-C9 179°	0.3
3	C1-C2-C3-C4 114°; C2-C3-C4-C5 -80°; C4-C6-C7-O8 118°; C6-C7-O8-C9 -72°	0.4
4	C1-C2-C3-C4 112°; C2-C3-C4-C5 -78°; C4-C6-C7-O8 -63°; C6-C7-O8-C9 -66°	0.7
5	C1-C2-C3-C4 -115°; C2-C3-C4-C5 80°; C4-C6-C7-O8 -121°; C6-C7-O8-C9 -177°	1.7

C=CC/C(C)=C/NC(C)=O:

conformer	shape	energy above the lowest (kJ/mol)
1	C1-C2-C3-C4 -116°; C2-C3-C4-C5 65°; C4-C6-N7-C8 179°; C6-N7-C8-C9 -179°	0.0
2	C1-C2-C3-C4 13°; C2-C3-C4-C5 72°; C4-C6-N7-C8 -178°; C6-N7-C8-C9 -178°	2.1
3	C1-C2-C3-C4 -117°; C2-C3-C4-C5 -168°; C4-C6-N7-C8 -180°; C6-N7-C8-C9 -178°	3.2
4	C1-C2-C3-C4 -117°; C2-C3-C4-C5 65°; C4-C6-N7-C8 179°; C6-N7-C8-C9 0°	5.9
5	C1-C2-C3-C4 -114°; C2-C3-C4-C5 -167°; C4-C6-N7-C8 -177°; C6-N7-C8-C9 0°	6.8

C=CC/C(C)=C\NC(C)=O:

conformer	shape	energy above the lowest (kJ/mol)
1	C1-C2-C3-C4 -6°; C2-C3-C4-C5 -101°; C4-C6-N7-C8 174°; C6-N7-C8-C9 174°	0.0
2	C1-C2-C3-C4 -125°; C2-C3-C4-C5 -110°; C4-C6-N7-C8 172°; C6-N7-C8-C9 177°	0.5
3	C1-C2-C3-C4 -118°; C2-C3-C4-C5 80°; C4-C6-N7-C8 -177°; C6-N7-C8-C9 179°	3.9
4	C1-C2-C3-C4 -6°; C2-C3-C4-C5 -97°; C4-C6-N7-C8 169°; C6-N7-C8-C9 -3°	6.8
5	C1-C2-C3-C4 -115°; C2-C3-C4-C5 80°; C4-C6-N7-C8 -177°; C6-N7-C8-C9 0°	9.2

C=CC/C(C)=C/O:

conformer	shape	energy above the lowest (kJ/mol)
1	C1-C2-C3-C4 116°; C2-C3-C4-C5 -65°; C4-C6-O7-H17 1°	0.0
2	C1-C2-C3-C4 -116°; C2-C3-C4-C5 65°; C4-C6-O7-H17 179°	1.9
3	C1-C2-C3-C4 -16°; C2-C3-C4-C5 -72°; C4-C6-O7-H17 0°	2.2
4	C1-C2-C3-C4 -117°; C2-C3-C4-C5 -167°; C4-C6-O7-H17 1°	3.7
5	C1-C2-C3-C4 -14°; C2-C3-C4-C5 -73°; C4-C6-O7-H17 -180°	3.8